Geometry (calculated, isolated molecules, Å, at the energy minimum)

C[S@@](=O)[C@@H]1CC[C@@H](c2ccc(C#N)cc2)C1, C13H15NOS:

31
C[S@@](=O)[C@@H]1CC[C@@H](c2ccc(C#N)cc2)C1
C -1.57 -2.01 -4.07
S -1.98 -0.81 -2.80
O -2.62 -1.57 -1.70
C -0.29 -0.44 -2.26
C 0.42 -1.68 -1.67
C 0.94 -1.22 -0.30
C -0.13 -0.23 0.15
C 0.22 0.59 1.37
C -0.61 0.56 2.49
C -0.30 1.30 3.63
C 0.85 2.09 3.65
C 1.18 2.85 4.81
N 1.45 3.46 5.76
C 1.68 2.13 2.52
C 1.36 1.38 1.40
C -0.37 0.59 -1.12
H -1.03 -2.84 -3.63
H -2.52 -2.36 -4.49
H -0.98 -1.53 -4.85
H 0.21 -0.03 -3.14
H -0.31 -2.47 -1.52
H 1.21 -2.05 -2.32
H 1.90 -0.71 -0.40
H 1.07 -2.05 0.40
H -1.05 -0.79 0.36
H -1.50 -0.05 2.48
H -0.94 1.27 4.50
H 2.57 2.74 2.54
H 2.02 1.42 0.54
H 0.43 1.33 -1.24
H -1.32 1.13 -1.10

Rotational constants (GHz): 1.737, 0.181, 0.174

C[S@@](=O)[C@@H]1CC[C@H](c2ccc(C#N)cc2)C1, C13H15NOS:

31
C[S@@](=O)[C@@H]1CC[C@H](c2ccc(C#N)cc2)C1
C 4.46 -0.46 0.41
S 2.77 -0.96 0.78
O 2.19 0.11 1.63
C 2.06 -0.79 -0.88
C 2.01 0.66 -1.39
C 0.67 1.19 -0.91
C -0.29 -0.00 -1.08
C -1.52 0.08 -0.23
C -2.79 0.08 -0.80
C -3.93 0.16 -0.01
C -3.81 0.24 1.38
C -4.98 0.32 2.20
N -5.93 0.39 2.86
C -2.54 0.25 1.96
C -1.41 0.17 1.17
C 0.58 -1.24 -0.78
H 5.00 -0.51 1.35
H 4.47 0.56 0.04
H 4.89 -1.15 -0.31
H 2.66 -1.45 -1.51
H 2.05 0.64 -2.48
H 2.85 1.27 -1.05
H 0.33 2.07 -1.46
H 0.75 1.45 0.15
H -0.60 -0.04 -2.13
H -2.89 0.02 -1.87
H -4.92 0.16 -0.46
H -2.45 0.31 3.04
H -0.43 0.17 1.63
H 0.36 -1.63 0.21
H 0.37 -2.05 -1.48

Rotational constants (GHz): 1.260, 0.218, 0.198

CC(=O)O/C=C/CC(=O)O, C6H8O4:

18
CC(=O)O/C=C/CC(=O)O
C -2.35 1.00 2.90
C -1.23 1.31 1.96
O -0.50 2.25 2.01
O -1.15 0.34 1.00
C -0.16 0.48 0.05
C -0.01 -0.45 -0.88
C 1.04 -0.34 -1.93
C 1.94 -1.56 -1.99
O 1.76 -2.59 -1.40
O 2.98 -1.35 -2.82
H -2.42 1.78 3.65
H -2.17 0.04 3.38
H -3.29 0.92 2.35
H 0.45 1.37 0.15
H -0.65 -1.32 -0.89
H 0.60 -0.24 -2.93
H 1.67 0.54 -1.79
H 3.49 -2.17 -2.82

Rotational constants (GHz): 4.356, 0.444, 0.424

C=CC[C@@H](C=C)OC(=O)CCF, C9H13FO2:

25
C=CC[C@@H](C=C)OC(=O)CCF
C -2.91 0.10 -0.27
C -2.16 -0.78 0.39
C -1.22 -1.73 -0.28
C 0.24 -1.48 0.11
C 1.16 -2.47 -0.54
C 2.15 -2.18 -1.38
O 0.61 -0.16 -0.32
C 0.58 0.81 0.61
O 0.36 0.63 1.78
C 0.88 2.14 -0.01
C 0.80 3.25 1.02
F 1.09 4.45 0.40
H -3.57 0.78 0.25
H -2.88 0.16 -1.35
H -2.19 -0.80 1.47
H -1.46 -2.76 0.01
H -1.31 -1.65 -1.36
H 0.35 -1.53 1.19
H 0.95 -3.51 -0.29
H 2.37 -1.16 -1.65
H 2.76 -2.96 -1.81
H 0.17 2.32 -0.81
H 1.87 2.11 -0.46
H 1.52 3.10 1.82
H -0.19 3.32 1.45

Rotational constants (GHz): 1.214, 0.535, 0.421

C=CCOC(=O)OCC(N)=O, C6H9NO4:

20
C=CCOC(=O)OCC(N)=O
C -1.08 1.34 3.67
C -0.24 0.81 2.78
C 0.44 1.61 1.73
O 0.05 1.19 0.41
C 0.66 0.09 -0.02
O 1.50 -0.54 0.57
O 0.19 -0.19 -1.24
C 0.75 -1.37 -1.83
C 0.01 -1.71 -3.11
N -1.06 -0.94 -3.40
O 0.39 -2.64 -3.79
H -1.31 2.40 3.65
H -1.54 0.74 4.44
H -0.01 -0.25 2.81
H 0.14 2.66 1.78
H 1.52 1.54 1.81
H 0.67 -2.21 -1.15
H 1.80 -1.21 -2.07
H -1.32 -0.17 -2.81
H -1.57 -1.14 -4.24

Rotational constants (GHz): 3.262, 0.423, 0.404

C1CC[C@@H]2OCNC[C@H]2NC1, C8H16N2O:

27
C1CC[C@@H]2OCNC[C@H]2NC1
C -1.61 -1.73 -1.12
C -2.11 -0.74 -0.06
C -1.23 -0.68 1.18
C 0.11 0.05 1.07
O -0.02 1.31 1.72
C 1.24 1.95 1.82
N 1.86 2.23 0.55
C 1.94 1.03 -0.27
C 0.61 0.29 -0.36
N 0.74 -0.96 -1.08
C -0.41 -1.27 -1.92
H -2.42 -1.93 -1.83
H -1.37 -2.68 -0.63
H -2.24 0.25 -0.49
H -3.10 -1.06 0.26
H -1.04 -1.71 1.51
H -1.77 -0.19 1.99
H 0.88 -0.53 1.58
H 1.92 1.31 2.39
H 1.08 2.88 2.36
H 1.31 2.93 0.07
H 2.30 1.30 -1.26
H 2.68 0.36 0.18
H -0.11 0.97 -0.86
H 1.57 -0.92 -1.66
H -0.70 -0.39 -2.53
H -0.12 -2.06 -2.61

Rotational constants (GHz): 2.028, 0.875, 0.667